# Calculated reaction thermochemistry (gas phase, 298.15 K, from a machine-learned potential, ±0.6 kcal/mol)

reaction: type | ΔH (kcal/mol)
C=CC1CC1S(C)(=O)=O + chlorine, ClCl -> C=CC1C(Cl)C1S(C)(=O)=O + hydrogen chloride, Cl: chlorination of a saturated carbon | -26.8
C=CC1CC1SC + water, O -> CSC1CC1C(C)O: addition of water to the C=C bond | -11.8
C=CC1CC1[SiH3] + hydrogen, [H][H] -> C=CC(C)C[SiH3]: opening of the three-membered ring with hydrogen | -34.9
C=CC1CC1c1ccc(C(F)(F)F)cc1 + hydrogen chloride, Cl -> FC(F)(F)c1ccc(C2CC2CCCl)cc1: addition of hydrogen chloride to the C=C bond | -14.9